Bond dissociation enthalpies, computed (isolated molecules, 298.15 K, ±0.02 eV):

CS(=O)(=O)CC#CCC#N

| bond | radicals formed | bond dissociation enthalpy (eV) |
| --- | --- | --- |
| C-C | [CH2]S(C)(=O)=O + [C]#CCC#N | 5.502 |
| C-C | [C]#CCS(C)(=O)=O + [CH2]C#N | 4.989 |
| C-C | [CH2]C#CCS(C)(=O)=O + [C]#N | 4.557 |
| C-H | [CH2]S(=O)(=O)CC#CCC#N + hydrogen atom ([H]) | 4.545 |
| C-H | CS(=O)(=O)[CH]C#CCC#N + hydrogen atom ([H]) | 3.988 |
| C-H | CS(=O)(=O)CC#C[CH]C#N + hydrogen atom ([H]) | 3.644 |
| C-S | methyl radical ([CH3]) + N#CCC#CC[S](=O)=O | 3.182 |
| C-S | C[S](=O)=O + [CH2]C#CCC#N | 2.563 |

Cc1scc2c1CS2

| bond | radicals formed | bond dissociation enthalpy (eV) |
| --- | --- | --- |
| C-H | Cc1s[c]c2c1CS2 + hydrogen atom ([H]) | 5.112 |
| C-C | methyl radical ([CH3]) + [c]1scc2c1CS2 | 4.686 |
| C-H | Cc1scc2c1[CH]S2 + hydrogen atom ([H]) | 3.947 |
| C-H | [CH2]c1scc2c1CS2 + hydrogen atom ([H]) | 3.757 |

COC(=O)C1CC(=O)N(C(F)(F)F)C1

| bond | radicals formed | bond dissociation enthalpy (eV) |
| --- | --- | --- |
| C-F | COC(=O)C1CC(=O)N([C](F)F)C1 + fluorine atom ([F]) | 5.430 |
| C-O | methoxy radical (C[O]) + O=[C]C1CC(=O)N(C(F)(F)F)C1 | 4.408 |
| C-N | COC(=O)C1C[N]C(=O)C1 + F[C](F)F | 4.369 |
| C-H | [CH2]OC(=O)C1CC(=O)N(C(F)(F)F)C1 + hydrogen atom ([H]) | 4.338 |
| C-H | COC(=O)C1[CH]C(=O)N(C(F)(F)F)C1 + hydrogen atom ([H]) | 4.148 |
| C-H | COC(=O)C1[CH]N(C(F)(F)F)C(=O)C1 + hydrogen atom ([H]) | 4.126 |
| C-H | COC(=O)[C]1CC(=O)N(C(F)(F)F)C1 + hydrogen atom ([H]) | 3.946 |
| C-C | CO[C]=O + O=C1C[CH]CN1C(F)(F)F | 3.929 |
| C-O | methyl radical ([CH3]) + [O]C(=O)C1CC(=O)N(C(F)(F)F)C1 | 3.872 |

NCCS(=O)(=O)NC[N+](=O)[O-]

| bond | radicals formed | bond dissociation enthalpy (eV) |
| --- | --- | --- |
| N-H | NCCS(=O)(=O)[N]C[N+](=O)[O-] + hydrogen atom ([H]) | 4.609 |
| C-H | NC[CH]S(=O)(=O)NC[N+](=O)[O-] + hydrogen atom ([H]) | 4.305 |
| N-H | [NH]CCS(=O)(=O)NC[N+](=O)[O-] + hydrogen atom ([H]) | 4.242 |
| C-H | NCCS(=O)(=O)N[CH][N+](=O)[O-] + hydrogen atom ([H]) | 3.913 |
| C-H | N[CH]CS(=O)(=O)NC[N+](=O)[O-] + hydrogen atom ([H]) | 3.885 |
| C-N | [NH]S(=O)(=O)CCN + [CH2][N+](=O)[O-] | 3.857 |
| C-C | [CH2]N + [CH2]S(=O)(=O)NC[N+](=O)[O-] | 3.706 |
| C-N | amino radical ([NH2]) + [CH2]CS(=O)(=O)NC[N+](=O)[O-] | 3.678 |
| C-S | [CH2]CN + O=[N+]([O-])CN[S](=O)=O | 3.333 |
| N-S | NCC[S](=O)=O + [NH]C[N+](=O)[O-] | 3.172 |
| C-N | [CH2]NS(=O)(=O)CCN + O=[N+][O-] | 2.384 |